# Conformers (computed, gas phase, atoms numbered as in the SMILES, hydrogens last, from a machine-learned potential, ±0.004 eV)

## CC(=O)[C@H]1C[C@H](S)N[C@@H]2CCNC[C@@]21C(=O)N[C@@H]1CCNC1

conformer: shape | ΔE (eV)
1: C1-C2-C4-C5 99°; C5-C6-S7-H30 37°; C13-C14-C15-O16 -22°; C14-C15-N17-C18 175°; C15-N17-C18-C19 -74°; C2 on C4 axial; S7 on C6 equatorial; C10 on C9 equatorial; C13 on C14 axial; C15 on C14 equatorial; N8 on C9 axial; C15 on C14 axial; C4 on C14 equatorial; hydrogen bond N17-H···O3 2.17 Å | 0.000
2: C1-C2-C4-C5 -26°; C5-C6-S7-H30 75°; C13-C14-C15-O16 158°; C14-C15-N17-C18 -169°; C15-N17-C18-C19 -117° | 0.047
3: C1-C2-C4-C5 122°; C5-C6-S7-H30 35°; C13-C14-C15-O16 -45°; C14-C15-N17-C18 175°; C15-N17-C18-C19 -167°; C2 on C4 axial; S7 on C6 equatorial; C10 on C9 equatorial; C13 on C14 axial; C15 on C14 equatorial; N8 on C9 axial; C15 on C14 axial; C4 on C14 equatorial | 0.056
4: C1-C2-C4-C5 -49°; C5-C6-S7-H30 -179°; C13-C14-C15-O16 147°; C14-C15-N17-C18 -171°; C15-N17-C18-C19 -167°; C2 on C4 axial; S7 on C6 equatorial; C10 on C9 equatorial; C13 on C14 axial; C15 on C14 equatorial; N8 on C9 axial; C15 on C14 axial; C4 on C14 equatorial | 0.100
5: C1-C2-C4-C5 -48°; C5-C6-S7-H30 -178°; C13-C14-C15-O16 146°; C14-C15-N17-C18 -166°; C15-N17-C18-C19 -81°; C2 on C4 axial; S7 on C6 equatorial; C10 on C9 equatorial; C13 on C14 axial; C15 on C14 equatorial; N8 on C9 axial; C15 on C14 axial; C4 on C14 equatorial | 0.129

## CC(=O)[C@H]1C[C@H](S)O[C@H]2CCCO[C@@H]2C1

1: C1-C2-C4-C5 47°; C5-C6-S7-H23 169°; O8 on C9 equatorial; C15 on C14 equatorial | 0.000
2: C1-C2-C4-C5 -167°; C5-C6-S7-H23 -41°; O8 on C9 equatorial; C15 on C14 equatorial | 0.008
3: C1-C2-C4-C5 177°; C5-C6-S7-H23 -59°; O8 on C9 equatorial; C15 on C14 equatorial | 0.137
4: C1-C2-C4-C5 158°; C5-C6-S7-H23 -59°; O8 on C9 equatorial; C15 on C14 equatorial | 0.159
5: C1-C2-C4-C5 164°; C5-C6-S7-H23 168° | 0.222

## CC(=O)[C@H]1C[C@@H](S)O[C@H]2CCCO[C@H]2C1

1: C1-C2-C4-C5 -62°; C5-C6-S7-H23 56°; O8 on C9 axial; C15 on C14 equatorial | 0.000
2: C1-C2-C4-C5 142°; C5-C6-S7-H23 52°; O8 on C9 equatorial; C15 on C14 axial | 0.012
3: C1-C2-C4-C5 84°; C5-C6-S7-H23 57°; O8 on C9 equatorial; C15 on C14 axial | 0.023
4: C1-C2-C4-C5 -85°; C5-C6-S7-H23 57°; O8 on C9 equatorial; C15 on C14 axial | 0.050
5: C1-C2-C4-C5 175°; C5-C6-S7-H23 -20°; O8 on C9 axial; C15 on C14 equatorial | 0.057